**Conformers, computed (gas phase, atoms numbered as in the SMILES, hydrogens last, from a machine-learned potential, ±0.1 kcal/mol)**

CS(=O)(=O)CC(=O)/N=C\C(N)=O

conformer	shape	energy above the lowest (kcal/mol)
1	C1-S2-C5-C6 -67°; S2-C5-C6-O7 71°; C5-C6-N8-C9 129°; N8-C9-C10-N11 -47°; C9-C10-N11-H19 179°; hydrogen bond N11-H···O4 1.89 Å	0.00
2	C1-S2-C5-C6 -81°; S2-C5-C6-O7 -141°; C5-C6-N8-C9 -130°; N8-C9-C10-N11 54°; C9-C10-N11-H19 5°; hydrogen bond N11-H···O3 1.92 Å	1.21
3	C1-S2-C5-C6 66°; S2-C5-C6-O7 -65°; C5-C6-N8-C9 96°; N8-C9-C10-N11 168°; C9-C10-N11-H19 -7°	1.68
4	C1-S2-C5-C6 -72°; S2-C5-C6-O7 48°; C5-C6-N8-C9 108°; N8-C9-C10-N11 35°; C9-C10-N11-H19 -6°; hydrogen bond N11-H···O7 2.17 Å	1.86
5	C1-S2-C5-C6 -169°; S2-C5-C6-O7 -91°; C5-C6-N8-C9 -131°; N8-C9-C10-N11 55°; C9-C10-N11-H19 -178°; hydrogen bond N11-H···O3 1.95 Å	3.33

CS(=O)(=O)CC(=O)/N=C/C1CC1

conformer	shape	energy above the lowest (kcal/mol)
1	C1-S2-C5-C6 72°; S2-C5-C6-O7 -80°; C5-C6-N8-C9 -113°; N8-C9-C10-C11 150°	0.00
2	C1-S2-C5-C6 -73°; S2-C5-C6-O7 78°; C5-C6-N8-C9 117°; N8-C9-C10-C11 34°	0.58
3	C1-S2-C5-C6 -68°; S2-C5-C6-O7 71°; C5-C6-N8-C9 -146°; N8-C9-C10-C11 -31°	2.30
4	C1-S2-C5-C6 155°; S2-C5-C6-O7 -120°; C5-C6-N8-C9 -112°; N8-C9-C10-C11 152°	3.21